**Computed geometry (isolated molecules, Å, at the energy minimum)**

41
C18H18N2O3
C 5.1928 -1.7489 0.3276
H -0.7188 -2.5260 -0.7904
C 1.6542 -0.6939 0.5380
C -0.3835 -1.7600 -0.0963
C 1.9164 -1.3665 1.8807
H 2.7824 -3.3475 1.5455
H 1.0374 -1.8672 2.2795
O -2.0941 -0.7605 -2.4869
C -2.3615 2.4696 1.3099
C 3.7383 -1.8474 0.2840
H 0.0052 1.6593 -1.9272
H 2.1874 -0.5906 2.5974
H 3.0396 -0.2747 -1.0920
C -4.2732 3.4802 0.2532
C -1.6033 0.1860 0.7808
H 3.8331 -2.2599 2.4335
O -1.2224 -0.0872 1.9021
C -4.4666 2.3277 -0.5011
O 0.9700 -1.5637 -0.3716
C -2.5355 1.3254 0.5334
N -1.1919 -0.5618 -0.3163
H -4.9457 4.3185 0.1400
C 6.3938 -1.6524 0.3861
H -2.5189 -0.4443 -4.4901
C -1.9620 -0.0785 -3.6463
H -3.7562 0.3570 -0.9523
C -0.6962 0.9307 -2.2907
C 3.1052 -2.3119 1.6271
H 7.4512 -1.5745 0.4330
H 3.5473 0.3015 0.5046
N -1.1634 0.9323 -3.5985
H 3.4645 -2.5571 -0.4963
C -3.5963 1.2528 -0.3693
C -1.2710 -0.0878 -1.6165
H -5.2951 2.2648 -1.1918
C 3.0475 -0.5076 -0.0294
H 1.1019 0.2425 0.6341
H -0.5647 -2.0657 0.9318
H -1.5547 2.4956 2.0285
H -3.0731 4.4414 1.7527
C -3.2200 3.5504 1.1593
SMILES: C#C[C@H]1CC[C@H](OCN(C(=O)c2ccccc2)c2cnco2)C1

25
C9H11NO4
C 0.2309 -0.1469 0.1012
H 0.3094 1.8471 -0.6831
H -2.0241 -1.2311 2.4040
C 2.7180 -0.0215 -0.1380
H -0.0958 -2.0423 1.0389
C 0.2410 -0.5358 -2.7793
H -0.6894 -0.1734 -2.3395
H 3.5605 -0.3529 -0.7450
O 1.4518 -1.9951 -0.6998
H 2.2732 -2.2721 -1.1141
O 1.3700 -0.0974 -2.0347
H 0.2076 -1.6222 -2.8394
O -3.5752 0.4188 3.1557
C 1.4336 -0.5876 -0.7161
C -0.4247 -1.0176 0.9665
O -3.3682 2.3890 2.2806
H -1.6152 2.6541 0.6855
H 0.3560 -0.1163 -3.7737
C -1.4998 -0.5743 1.7284
H 2.6911 1.0653 -0.1497
C -1.8998 0.7453 1.6062
N -3.0342 1.2201 2.4083
H 2.8447 -0.3676 0.8850
C -0.1951 1.1784 0.0005
C -1.2663 1.6360 0.7516
SMILES: CO[C@](C)(O)c1ccc([N+](=O)[O-])cc1

29
C11H17Br
C -1.3937 -1.6938 0.4171
H 1.5706 0.7922 2.7604
H -1.7202 -2.6871 0.7223
C 0.3402 0.0653 -1.1554
C -1.5203 -1.5481 -1.0858
H 1.8200 2.3186 0.7941
C 2.0122 0.1151 0.6996
C -1.1178 -0.1562 -1.5777
C 0.0607 -1.4529 0.8213
H -2.4844 2.8578 -0.4225
C 0.5626 -0.0903 0.3498
C -1.7233 2.1355 -0.6807
C 2.5316 1.5106 0.8899
H -0.8971 -2.2891 -1.5840
H -0.0182 0.6780 0.8697
H 3.2784 0.2047 2.5304
H -0.6941 2.4479 -0.5689
H 0.1658 -1.5311 1.9045
H 2.6953 -0.5898 0.2396
H 0.9653 -0.6684 -1.6743
H -2.0470 -0.9675 0.9059
H 3.5296 1.7417 0.5513
C 2.3807 0.5919 2.0739
H 0.6807 1.0477 -1.4862
H -3.1150 0.6851 -1.2149
H -1.1627 -0.1785 -2.6708
C -2.0622 0.9250 -1.1228
H 0.6916 -2.2347 0.3844
Br -3.3294 -2.0295 -1.6704
SMILES: C=C[C@H]1C[C@H](C2CC2)CC[C@H]1Br

29
C11H17Br
H -0.8725 2.0909 -1.4364
C 0.1490 -0.8210 0.1216
C -1.4581 1.5903 0.5749
C 0.3254 -1.7255 3.5791
H 0.9939 -0.9422 3.9130
H 1.2278 0.9290 -4.1240
H 0.2396 -2.6032 4.2031
H -0.0289 -0.6743 -2.6865
H 1.0974 -1.3582 0.1761
C 0.2884 0.3887 -0.8011
H -1.7888 0.5991 -1.3024
C 0.6906 -0.0346 -2.1887
H -1.8496 0.7001 2.5110
C 1.4470 0.9179 -3.0677
H 0.4654 0.2613 1.9427
H -0.7149 2.2613 1.0202
C 2.1345 -0.2968 -2.5000
H 1.7068 1.8785 -2.6461
C -1.5760 0.3950 1.5046
H -0.5876 -1.5124 -0.2980
C -1.0072 1.1966 -0.8260
H -1.0272 -2.4112 2.1357
C -0.3654 -1.6105 2.4459
H -2.4035 2.1307 0.5444
H 2.8489 -0.1389 -1.7045
C -0.2869 -0.4261 1.5338
Br -3.1115 -0.7117 0.9513
H 1.0855 1.0302 -0.4013
H 2.3779 -1.1029 -3.1747
SMILES: C=C[C@H]1C[C@@H](C2CC2)CC[C@H]1Br

35
C11H20N2OS
H -3.4840 1.9079 1.2226
C -3.6182 1.6052 0.1837
H -1.4192 -1.6695 -1.4959
H 2.6349 -1.9571 1.0940
C -0.8293 0.7609 -0.5149
H -3.3596 -0.0796 -0.9028
H 0.5522 -0.4564 1.6946
H 0.7664 -2.4578 0.2466
N -3.2043 0.2333 0.0494
H 2.8659 -1.9880 -1.3795
C 2.5819 -1.0625 -0.8781
H 2.8706 0.1361 2.3629
C 3.0333 -1.0763 0.5815
C 2.5761 0.1812 1.3137
H 0.8398 -0.7137 -2.0766
H 3.0789 1.0507 0.8791
H 3.0859 -0.2414 -1.3939
H -1.0748 0.5003 -1.5500
C -1.0611 2.2697 -0.3806
H -0.8800 2.5965 0.6458
C -1.8081 0.0290 0.4128
S -2.7190 2.7819 -0.8850
C 0.6478 0.4170 -0.2738
H 0.7640 1.2862 1.7062
H -0.3716 2.8107 -1.0280
C 1.0741 -0.8651 -1.0175
H -1.6999 0.4500 1.4175
H -1.3948 -3.0764 -0.4193
O -1.5597 -1.3466 0.5594
H 4.1193 -1.1674 0.6268
H 1.2273 1.2220 -0.7460
C 1.0660 0.3689 1.1959
H -4.6695 1.7076 -0.0740
C -1.0289 -2.0619 -0.5541
N 0.3976 -2.0959 -0.6224
SMILES: C1CC[C@H]2NCO[C@@H]3NCSC[C@H]3[C@H]2C1

46
C16H27NO2
H -2.4178 1.2493 2.2235
C -0.4106 -0.3342 -3.2665
C 0.9403 1.2221 -1.9777
C 2.7817 0.7576 -0.5616
H -0.5547 -2.0959 3.5555
H 0.6133 -1.8665 -2.1474
C -1.4625 1.0509 2.7071
H -0.7603 1.8145 2.3723
H 3.4597 -1.2297 -0.1136
C -0.5429 -1.0092 3.6208
H -1.2233 -0.5922 5.6669
H 1.2562 2.0931 -3.9072
H 2.6257 1.1320 -3.3738
H -2.3842 0.5847 -1.1955
O -1.3822 -1.8805 -1.6458
C -0.9666 -0.3596 2.3000
C 3.2969 -0.2847 0.4011
H 4.2402 0.0390 0.8386
C -1.1414 -1.0139 -0.5467
H -1.0676 1.1043 -0.1511
H -0.7536 1.5708 4.6932
C -0.3646 -1.7125 -2.6166
H -0.1305 -0.2949 1.5993
H 0.9945 2.2213 -1.5294
C -1.3230 0.4400 -0.9791
C 1.5381 1.1787 -3.3825
C 0.8905 -0.0487 -4.0511
C -1.5949 1.0400 4.2444
H -1.2869 -0.3023 -3.9149
C -0.5033 0.7940 -2.2182
N -2.0903 -1.1182 1.7620
H -0.9748 1.6541 -2.7021
H -2.5025 -0.9082 4.4891
H 2.6136 1.7120 -0.0488
H 3.5089 0.9357 -1.3601
H -0.5180 -2.4892 -3.3648
H 0.7023 0.1285 -5.1082
H 2.5806 -0.4484 1.2048
O 1.5580 0.2932 -1.0986
H 1.5566 -0.9106 -3.9867
C -2.1313 -1.3923 0.5220
H -2.9880 -1.9574 0.1577
H -0.1172 -1.1674 -0.1989
H -2.5061 1.5279 4.5856
C -1.5299 -0.4383 4.6333
H 0.4724 -0.6889 3.8696
SMILES: CCO[C@H]1CC[C@H]2CO[C@H](/C=N\C3CCCC3)C[C@H]21